# Calculated electron affinities of radicals (isolated molecules, 298.15 K, from a machine-learned potential, ±0.5 kcal/mol)

| radical | anion | electron affinity (kcal/mol) |
| --- | --- | --- |
| CC(C)C(CO)OP([O])(=O)O | CC(C)C(CO)OP(=O)([O-])O | 109.0 |